# Computed geometry (gas phase, Å, at the energy minimum)

## CC(=O)N([C@H]1N[C@H](Br)NC[C@]1(NN)[N+](=O)[O-])[Si](C)(C)[C@H](C)C(F)F, C11H23BrF2N6O3Si

Rotational constants (GHz): 0.278, 0.147, 0.128

47
C11H23BrF2N6O3Si
N 0.83 -0.24 0.09
H -1.65 2.48 2.85
H 1.73 2.22 3.01
C 0.06 2.57 0.58
H -1.99 -1.10 3.61
H 0.04 1.12 -1.23
C -1.06 -0.88 3.09
H 1.92 -0.78 -2.31
H -2.16 -3.16 -1.99
H -1.50 1.08 -2.89
H -0.04 -2.52 -1.43
H -2.37 1.28 3.91
H 0.02 3.34 1.35
F -0.80 -1.92 2.25
N 0.02 0.13 -4.03
F -0.07 -0.90 4.04
H -0.90 2.57 0.05
O -2.38 0.61 -0.72
C -1.46 1.54 3.36
H 0.84 2.87 -0.13
N -0.51 -2.04 -2.18
H 2.44 -2.74 1.59
Br 1.01 2.73 -3.24
H 2.08 0.52 3.28
H -1.89 0.35 1.63
Si 0.46 0.95 1.39
N 1.54 0.15 -2.19
H 3.13 -1.12 1.68
O -2.31 -1.51 -0.29
H 2.83 1.38 1.93
C 1.60 -1.37 0.24
N -1.93 -0.52 -0.89
C 0.42 0.10 -1.28
C -1.08 0.44 2.36
C 1.92 1.27 2.51
H -1.28 -3.42 -3.36
N -1.63 -2.71 -2.72
C -1.15 0.08 -3.17
O 1.82 -2.12 -0.70
C -0.76 -0.69 -1.90
H -0.18 0.53 -4.94
H 2.02 0.62 -4.15
H -1.94 -0.46 -3.69
H 1.56 -1.45 2.42
H -0.67 1.70 4.09
C 1.19 0.68 -3.47
C 2.21 -1.68 1.58

## CC(=O)N([C@H]1N[C@H](Br)NC[C@@]1(NN)[N+](=O)[O-])[Si](C)(C)[C@H](C)C(F)F, C11H23BrF2N6O3Si

Rotational constants (GHz): 0.312, 0.124, 0.113

47
C11H23BrF2N6O3Si
C -2.16 -0.61 -2.80
H 3.01 -0.32 3.76
F 0.67 0.06 4.60
C -2.46 1.60 -1.89
Si 0.81 -1.31 0.78
C -1.37 1.34 -0.85
H -0.69 -0.45 3.25
H 3.24 1.54 -2.09
H 3.47 -0.61 2.08
H -3.23 2.24 -1.47
O 2.87 0.21 -0.07
H -1.08 4.42 -0.27
N -1.45 3.53 0.01
N -2.02 0.83 0.45
C -0.40 0.28 -1.41
H -3.74 0.02 -1.79
H 1.31 0.61 2.19
O -3.11 0.28 0.40
H 1.69 -3.07 -0.70
H 2.80 -1.92 3.07
H 1.59 2.19 -2.06
H -1.68 -1.54 1.23
H -0.70 -2.87 1.81
H -0.53 -1.61 -2.14
H 1.94 0.73 -2.98
N -1.17 -0.89 -1.82
H -1.97 2.15 -2.69
H -1.44 3.47 1.02
C 1.33 -0.46 2.39
Br -1.28 -0.06 -4.57
C 0.34 -0.69 3.51
N -0.62 2.51 -0.55
C 1.96 0.45 -0.84
F 0.38 -2.00 3.92
H -0.00 0.78 -2.29
C 2.00 -2.65 0.26
C 2.19 1.28 -2.08
N 0.71 -0.09 -0.56
H 0.13 2.27 0.09
H -1.09 -2.75 0.10
N -3.07 0.41 -2.44
C -0.83 -2.17 0.99
H 1.97 -3.45 1.00
O -1.39 1.01 1.49
H -2.68 -1.52 -3.08
H 3.02 -2.30 0.17
C 2.74 -0.85 2.86

## CC(=O)N([C@H]1NCC[C@H](O)[C@H](C=O)N1)[C@H](CO)c1ccc(Br)cn1, C15H21BrN4O4

Rotational constants (GHz): 0.440, 0.084, 0.079

45
C15H21BrN4O4
C -0.72 -1.50 4.51
H -1.62 -0.58 -3.56
H -0.48 -2.30 0.80
O 2.70 -0.40 -0.16
H 0.93 -1.64 -1.11
N 0.61 0.21 0.39
N -0.87 1.01 -1.32
H -0.81 -1.23 5.55
H -1.92 1.99 -2.77
O 1.11 1.26 -3.95
H 1.71 0.44 2.84
C -0.59 -3.15 2.78
H 1.27 2.21 -4.03
H 1.39 -0.99 -3.27
C -0.56 -0.79 2.33
C -0.87 1.78 -2.56
Br -0.74 -4.18 5.43
C -0.53 1.74 1.98
C 0.37 -1.24 -2.99
C -0.50 0.36 1.34
C -0.29 1.10 -3.82
C -0.27 3.15 -2.31
O -1.73 1.96 2.70
C -0.58 -0.40 -3.84
H 0.20 -2.29 -3.23
C 1.89 -0.12 0.72
H 2.27 -1.20 2.51
H -0.50 2.47 1.17
H 0.34 1.90 2.62
C -0.54 -2.11 1.86
H -1.68 1.36 3.45
N 0.17 -1.12 -1.53
H -0.46 -0.74 -4.87
C 2.31 -0.16 2.17
H -0.57 -4.18 2.46
H 3.35 0.16 2.21
O 0.35 3.78 -3.12
H 1.18 0.75 -1.52
N -0.67 -0.50 3.62
C 0.33 0.25 -1.05
H -1.41 0.30 0.75
H -0.47 3.54 -1.30
C -0.68 -2.83 4.13
H -1.64 0.37 -1.33
H -0.79 1.56 -4.68

## CC(=O)N([C@H]1NCC[C@H](O)[C@H](C=O)N1)[C@@H](CO)c1ccc(Br)cn1, C15H21BrN4O4

Rotational constants (GHz): 0.323, 0.109, 0.093

45
C15H21BrN4O4
H -3.86 1.21 -0.72
C 0.97 -2.86 -1.93
H -1.49 2.50 3.36
C -2.05 2.20 2.48
H 1.05 -3.86 -0.03
C 0.77 1.96 -0.27
H 1.23 2.96 -2.06
O 0.84 2.69 2.94
C -4.00 2.33 1.12
H 1.71 0.81 2.78
C -0.84 -1.49 -2.88
N -2.13 1.04 0.40
C 0.95 -0.50 -0.21
Br -5.74 2.95 0.77
H -1.06 -2.92 -1.36
C 2.57 -2.31 0.01
N 1.82 -1.25 0.68
H -1.05 -0.53 -0.56
C -3.36 1.50 0.20
H 1.25 -1.67 1.40
C -0.33 -2.13 -1.59
C 0.73 1.29 2.85
O 1.74 -1.98 -2.74
H 2.51 -2.45 -3.08
H 0.80 3.04 2.03
H 0.25 0.94 3.77
N -0.30 -1.22 -0.47
H 2.44 -4.15 -1.07
H 0.63 1.30 -2.32
H -0.27 -0.29 1.88
H 2.29 1.57 -1.76
H 3.26 -1.84 -0.69
N 0.62 0.78 0.39
C -0.10 0.77 1.67
C 1.26 1.93 -1.70
H 3.17 -2.81 0.76
O -1.18 -0.34 -2.97
H 1.52 -0.31 -1.11
C -3.34 2.68 2.28
C 1.75 -3.38 -0.72
H 0.67 -3.72 -2.54
O 0.51 3.03 0.27
C -1.48 1.39 1.51
H -3.81 3.33 3.01
H -0.91 -2.18 -3.74

## CC(=O)N([C@H]1NCC[C@H](O)[C@@H](C=O)N1)[C@H](CO)c1ccc(Br)cn1, C15H21BrN4O4

Rotational constants (GHz): 0.276, 0.108, 0.088

45
C15H21BrN4O4
H -4.09 -1.08 -0.70
C 2.36 0.91 2.59
H -2.67 1.14 -2.44
C -1.03 2.13 -1.40
C 0.63 1.12 -0.02
C -2.38 2.13 -2.08
H 2.91 -1.14 2.33
C -1.79 0.20 -0.07
Br -2.35 -4.98 -3.29
O 3.99 -2.21 0.10
C -3.23 -1.60 -1.09
H 0.70 -0.84 -0.41
H 0.38 2.91 0.78
O -1.76 1.04 2.21
H -2.58 -0.73 1.67
C 2.52 -0.32 0.38
C -2.24 -3.39 -2.30
H -4.35 -3.20 -1.99
H -2.32 2.82 -2.91
H 2.76 2.39 1.05
N 0.65 2.00 1.15
H 1.89 3.00 2.45
N -0.73 1.08 -0.56
H -0.90 1.48 2.07
H 3.05 1.20 3.39
C -1.00 -2.81 -2.06
H -2.72 0.75 -0.17
O -0.24 3.04 -1.60
O 4.44 0.12 1.76
H 1.46 0.52 3.06
C 1.97 2.15 1.78
C -3.38 -2.77 -1.81
C -1.70 -0.13 1.43
C 2.98 -1.63 -0.24
H 4.88 -0.64 1.35
C -1.95 -1.07 -0.89
H 1.25 1.55 -0.82
H -0.81 -0.72 1.64
H -3.15 2.49 -1.39
N -0.86 -1.68 -1.36
H -0.09 -3.27 -2.43
C 3.06 -0.19 1.81
H 2.34 -2.03 -1.05
H 3.02 0.46 -0.22
N 1.08 -0.22 0.30

## CC(=O)N([C@H]1NCC[C@@H](O)[C@H](C=O)N1)[C@H](CO)c1ccc(Br)cn1, C15H21BrN4O4

Rotational constants (GHz): 0.266, 0.112, 0.096

45
C15H21BrN4O4
H -0.44 -4.36 -1.77
H -1.71 1.12 -0.75
Br -2.39 0.45 5.74
H 1.59 -0.37 -2.14
C -1.70 -0.96 -0.16
C 3.29 1.30 -0.06
C 2.70 0.31 0.95
C -2.21 -0.05 3.94
C 0.28 2.57 -2.13
O -1.89 -0.12 -2.42
H 1.55 2.51 0.18
H -3.25 0.29 -0.97
C -2.66 -1.28 3.50
H 3.80 0.77 -0.86
C -2.50 -1.59 2.15
C 0.69 -0.24 -0.33
H 2.11 1.70 -2.66
H 2.22 4.06 -1.27
C -1.90 -0.65 1.31
H 0.22 0.56 0.24
O 2.91 3.42 -1.07
H -0.49 2.12 -2.78
H -3.11 -1.98 4.18
N 0.97 0.28 -1.68
C 2.25 2.25 -0.62
H -1.43 -3.81 -0.41
C -2.17 0.18 -1.07
O 0.18 3.71 -1.74
O 1.20 -2.55 -1.57
H 2.30 -1.42 -0.09
H -1.74 -3.19 -2.03
N -0.31 -1.31 -0.45
C 0.06 -2.42 -1.14
H 2.16 0.88 1.72
H -1.29 1.81 3.36
H -2.82 -2.54 1.76
C -0.96 -3.52 -1.34
C 1.45 1.66 -1.79
H -0.92 -0.07 -2.50
C -1.64 0.84 3.04
H 3.51 -0.21 1.46
N -1.49 0.54 1.74
N 1.81 -0.71 0.44
H 4.03 1.91 0.45
H -2.29 -1.84 -0.40